Geometry, calculated (isolated molecules, Å, at the energy minimum):

**FC(F)OC[C@H]1CCC[C@H](F)C1, C8H13F3O**

Rotational constants (GHz): 2.100, 0.417, 0.382

25
FC(F)OC[C@H]1CCC[C@H](F)C1
H 2.336 -1.539 -0.308
C -0.488 3.495 0.050
H -0.757 -0.248 -2.073
F -0.220 -2.707 1.405
C 1.438 -2.149 -0.185
H 0.793 0.257 -1.419
H 1.558 -1.978 1.963
H 1.751 -3.193 -0.184
H -1.968 1.443 -0.652
C -1.253 1.270 0.152
H -1.551 -0.804 0.202
C -0.694 -0.134 0.081
F -1.380 3.821 -0.921
H 0.406 4.097 -0.073
H 1.121 0.293 1.159
C 0.835 -1.814 1.163
C -0.042 -0.431 -1.268
H -0.385 -2.555 -1.244
F -1.090 3.826 1.221
O -0.156 2.194 0.008
C 0.461 -1.870 -1.322
C 0.284 -0.406 1.222
H -0.202 -0.251 2.187
H -1.740 1.447 1.111
H 0.944 -2.065 -2.279

**FC(F)OC[C@H]1CCC[C@@H](F)C1, C8H13F3O**

Rotational constants (GHz): 2.107, 0.373, 0.339

25
FC(F)OC[C@H]1CCC[C@@H](F)C1
H 0.074 -0.680 1.844
H -0.414 1.152 -2.012
H 0.999 0.138 -1.723
H -0.474 -1.806 -0.968
C 2.098 1.662 0.289
H 0.409 2.802 -0.390
F 1.752 2.603 -1.859
H 2.820 0.972 -0.155
C 1.392 0.994 1.465
H -1.850 -0.767 -1.396
H 1.282 -0.974 0.602
C 1.089 2.036 -0.772
C 0.302 0.837 -1.252
H -3.139 -3.040 1.112
C -0.407 0.154 -0.083
F -3.449 -2.577 -0.806
C 0.595 -0.222 1.005
C -1.166 -1.049 -0.595
C -2.587 -2.730 0.231
H 2.642 2.552 0.605
F -1.746 -3.729 -0.142
H 2.121 0.705 2.221
H -1.137 0.851 0.341
H 0.716 1.711 1.939
O -1.923 -1.593 0.500